Computed reaction enthalpies from bond strengths (isolated molecules, 298.15 K, bond dissociation enthalpies in kcal/mol, from a machine-learned potential, ±0.5 kcal/mol)

CN(C)CCCCBr + C (methane) → CCCCN(C)C + CBr (bromomethane)
Broken: C-C in CN(C)CCCCBr 90.8, C-H in C (methane) 104.7
Formed: C-C in CCCCN(C)C 89.2, C-H in CBr (bromomethane) 100.6
ΔH = 195.5 - 189.8 = 5.7 kcal/mol

COC=CCBr + Br (hydrogen bromide) → BrC=CCBr + CO (methanol)
Broken: C-O in COC=CCBr 101.8, Br-H in Br (hydrogen bromide) 87.2
Formed: C-Br in BrC=CCBr 80.7, O-H in CO (methanol) 104.7
ΔH = 189.0 - 185.4 = 3.6 kcal/mol

C=Cc1ncc(C#N)cn1 + Br (hydrogen bromide) → C=CBr + N#Cc1cncnc1
Broken: C-C in C=Cc1ncc(C#N)cn1 116.6, Br-H in Br (hydrogen bromide) 87.2
Formed: C-Br in C=CBr 79.8, C-H in N#Cc1cncnc1 109.9
ΔH = 203.8 - 189.7 = 14.1 kcal/mol

Cc1ccc(CC(Br)N=O)cc1 + O (water) → Cc1ccc(O)cc1 + CC(Br)N=O
Broken: C-C in Cc1ccc(CC(Br)N=O)cc1 101.5, O-H in O (water) 118.6
Formed: C-O in Cc1ccc(O)cc1 111.2, C-H in CC(Br)N=O 100.0
ΔH = 220.1 - 211.2 = 8.9 kcal/mol

CC(=O)NC1(S)CCOC(C)C1N + CCl (chloromethane) → C (methane) + CC(=O)NC1(S)CCOC(C)C1(N)Cl
Broken: H-C in CC(=O)NC1(S)CCOC(C)C1N 93.4, C-Cl in CCl (chloromethane) 83.6
Formed: H-C in C (methane) 104.7, C-Cl in CC(=O)NC1(S)CCOC(C)C1(N)Cl 80.2
ΔH = 177.0 - 184.9 = -7.9 kcal/mol

CC(=O)CC(=O)C=CC(F)F + [H][H] (hydrogen) → C=CC(=O)CC(C)=O + FCF
Broken: C-C in CC(=O)CC(=O)C=CC(F)F 103.3, H-H in [H][H] (hydrogen) 104.1
Formed: C-H in C=CC(=O)CC(C)=O 110.9, C-H in FCF 101.6
ΔH = 207.4 - 212.5 = -5.1 kcal/mol